Geometry, calculated (isolated molecules, Å, at the energy minimum)

C[S@](=O)c1cccnc1-c1ccc(C#N)cc1, C13H10N2OS:

Rotational constants (GHz): 0.814, 0.268, 0.217

27
C[S@](=O)c1cccnc1-c1ccc(C#N)cc1 C13H10N2OS
N 1.1950 -1.2296 -1.6420
C 3.0704 -0.6168 0.3249
C -1.3476 0.0982 -1.4515
H 2.7571 -1.9467 -2.7593
H 1.7601 2.4505 0.7327
H 0.6636 2.7802 2.1068
C -2.7161 -0.5115 0.8964
C -3.3937 0.0488 -0.1867
N -5.9354 0.5299 -0.0153
O 2.6123 0.7343 2.7408
C -0.6549 -0.4367 -0.3626
C 0.8936 2.1011 1.2897
H -3.2579 -0.7621 1.7964
C 2.4912 -1.4946 -1.8130
C 0.8033 -0.6780 -0.4870
H -3.2421 0.7756 -2.2020
C -2.7072 0.3495 -1.3659
H -0.8073 0.3128 -2.3618
H -0.8352 -1.1981 1.6414
H 0.0269 1.9767 0.6439
H 4.4970 -1.4736 -1.0437
C -1.3520 -0.7500 0.8054
C 1.7264 -0.3257 0.5079
H 3.7705 -0.3462 1.1040
S 1.3196 0.5259 2.0505
C -4.8006 0.3119 -0.0918
C 3.4626 -1.2258 -0.8582

CC(=O)COC(=O)[C@H](O)NC(C)=O, C7H11NO5:

Rotational constants (GHz): 1.338, 0.513, 0.449

24
CC(=O)COC(=O)[C@H](O)NC(C)=O C7H11NO5
H 0.7840 -0.0142 -1.6434
O -0.8049 -1.4112 -0.5840
H 1.9723 2.5243 0.5910
C -1.8258 -1.1078 0.0232
O 1.5938 0.5041 0.9161
H -2.5670 -0.3052 1.7639
C 1.8023 0.2453 -1.9303
C 2.2468 1.5108 -1.2634
O 0.3009 -1.5216 2.0227
C 0.2754 0.7010 0.9769
H 3.3547 1.4028 0.5509
H 0.4522 -1.8883 1.1431
H -3.9892 -1.0091 0.1313
C -0.4352 -0.3605 1.8348
C -3.1971 -1.2733 -0.5647
O 2.6155 2.4919 -1.8663
H 2.4365 -0.5810 -1.6050
C 2.3180 1.5500 0.2568
O -0.2992 1.6362 0.4862
H 1.8719 0.3696 -3.0061
H -0.5755 0.0884 2.8173
H -3.3191 -2.3059 -0.8814
H -3.2671 -0.6404 -1.4467
N -1.7444 -0.6061 1.2773